## Conformers, computed (isolated molecules, atoms numbered as in the SMILES, hydrogens last, machine-learned potential, ±0.4 kJ/mol)

### C=CC#Cn1ncnc1[C@H](O)[C@]1(Cl)C[C@H](S)C[C@H](/C=N/O)[C@@H]1Cl

| conformer | shape | energy above the lowest (kJ/mol) |
| --- | --- | --- |
| 1 | N8-C9-C10-O11 31°; C9-C10-O11-H29 -37°; C9-C10-C12-Cl13 62°; C14-C15-S16-H33 61°; C17-C18-C19-N20 122°; C10 on C12 equatorial; Cl13 on C12 axial; S16 on C15 equatorial; C19 on C18 equatorial; Cl23 on C22 axial; hydrogen bond O11-H···N8 2.30 Å | 0.00 |
| 2 | N8-C9-C10-O11 32°; C9-C10-O11-H29 -39°; C9-C10-C12-Cl13 63°; C14-C15-S16-H33 175°; C17-C18-C19-N20 118°; C10 on C12 equatorial; Cl13 on C12 axial; S16 on C15 equatorial; C19 on C18 equatorial; Cl23 on C22 axial | 4.22 |
| 3 | N8-C9-C10-O11 60°; C9-C10-O11-H29 -61°; C9-C10-C12-Cl13 -62°; C14-C15-S16-H33 177°; C17-C18-C19-N20 6°; C10 on C12 equatorial; Cl13 on C12 axial; S16 on C15 equatorial; C19 on C18 equatorial; Cl23 on C22 axial | 12.28 |

### C=CC#Cn1ncnc1[C@H](O)[C@]1(Cl)C[C@H](S)C[C@@H](/C=N\O)[C@@H]1Cl

| conformer | shape | energy above the lowest (kJ/mol) |
| --- | --- | --- |
| 1 | N8-C9-C10-O11 29°; C9-C10-O11-H29 -36°; C9-C10-C12-Cl13 60°; C14-C15-S16-H33 -68°; C17-C18-C19-N20 -158°; C10 on C12 equatorial; Cl13 on C12 axial; S16 on C15 equatorial; C19 on C18 axial; Cl23 on C22 axial; hydrogen bond O11-H···N8 2.27 Å | 0.00 |
| 2 | N8-C9-C10-O11 58°; C9-C10-O11-H29 -59°; C9-C10-C12-Cl13 -63°; C14-C15-S16-H33 -63°; C17-C18-C19-N20 -159°; C10 on C12 equatorial; Cl13 on C12 axial; S16 on C15 equatorial; C19 on C18 axial; Cl23 on C22 axial | 6.90 |
| 3 | N8-C9-C10-O11 -149°; C9-C10-O11-H29 -62°; C9-C10-C12-Cl13 63°; C14-C15-S16-H33 59°; C17-C18-C19-N20 -159°; C10 on C12 equatorial; Cl13 on C12 axial; S16 on C15 equatorial; C19 on C18 axial; Cl23 on C22 axial | 6.97 |
| 4 | N8-C9-C10-O11 118°; C9-C10-O11-H29 73°; C9-C10-C12-Cl13 63°; C14-C15-S16-H33 -65°; C17-C18-C19-N20 -157°; C10 on C12 equatorial; Cl13 on C12 axial; S16 on C15 equatorial; C19 on C18 axial; Cl23 on C22 axial | 18.80 |
| 5 | N8-C9-C10-O11 -169°; C9-C10-O11-H29 -62°; C9-C10-C12-Cl13 -79°; C14-C15-S16-H33 179°; C17-C18-C19-N20 -159°; C10 on C12 equatorial; Cl13 on C12 axial; S16 on C15 equatorial; C19 on C18 axial; Cl23 on C22 axial | 24.98 |

### C[Si](C)(C)/C=C/c1cccc(S)c1

| conformer | shape | energy above the lowest (kJ/mol) |
| --- | --- | --- |
| 1 | C1-Si2-C5-C6 0°; C5-C6-C7-C8 176°; C10-C11-S12-H28 -4° | 0.00 |
| 2 | C1-Si2-C5-C6 -3°; C5-C6-C7-C8 -4°; C10-C11-S12-H28 -176° | 0.11 |
| 3 | C1-Si2-C5-C6 122°; C5-C6-C7-C8 10°; C10-C11-S12-H28 7° | 0.15 |
| 4 | C1-Si2-C5-C6 -124°; C5-C6-C7-C8 166°; C10-C11-S12-H28 180° | 0.21 |

### C[Si](C)(C)/C=C\c1cccc(S)c1

| conformer | shape | energy above the lowest (kJ/mol) |
| --- | --- | --- |
| 1 | C1-Si2-C5-C6 -92°; C5-C6-C7-C8 -135°; C10-C11-S12-H28 6° | 0.00 |
| 2 | C1-Si2-C5-C6 153°; C5-C6-C7-C8 -128°; C10-C11-S12-H28 -175° | 0.01 |
| 3 | C1-Si2-C5-C6 -32°; C5-C6-C7-C8 -52°; C10-C11-S12-H28 176° | 1.35 |
| 4 | C1-Si2-C5-C6 31°; C5-C6-C7-C8 52°; C10-C11-S12-H28 -3° | 1.48 |